**Computed enthalpies of homolysis (gas phase, 298.15 K, machine-learned potential, ±0.02 eV)**

CC(=O)C(C)=CC(N)=O

bond: radicals formed; enthalpy of homolysis (eV)
N-H: CC(=O)C(C)=CC([NH])=O + [H]; 4.816
C-H: CC(=O)C(C)=[C]C(N)=O + [H]; 4.650
C-C: CC(=O)[C]=CC(N)=O + [CH3]; 4.192
C-C: [CH]=C(C)C(C)=O + N[C]=O; 4.171
C-H: [CH2]C(=O)C(C)=CC(N)=O + [H]; 4.154
C-C: C[C]=O + C[C]=CC(N)=O; 3.904
C-N: CC(=O)C(C)=C[C]=O + [NH2]; 3.855
C-H: [CH2]C(=CC(N)=O)C(C)=O + [H]; 3.706
C-C: [CH3] + CC([C]=O)=CC(N)=O; 3.501

CCCSCC=O

C-H: [CH2]CCSCC=O + [H]; 4.401
C-H: C[CH]CSCC=O + [H]; 4.214
C-H: CC[CH]SCC=O + [H]; 4.082
C-H: CCCSC[C]=O + [H]; 3.929
C-C: [CH3] + [CH2]CSCC=O; 3.843
C-H: CCCS[CH]C=O + [H]; 3.643
C-C: [CH2]C + [CH2]SCC=O; 3.588
C-C: [CH2]SCCC + [CH]=O; 3.311
C-S: [CH2]CC + O=CC[S]; 3.271
C-S: CCC[S] + [CH2]C=O; 2.910